Reaction enthalpies from bond strengths, calculated (gas phase, 298.15 K, bond dissociation enthalpies in kJ/mol, from a machine-learned potential, ±2 kJ/mol)

O=CC1CCC(O)CC1 + ClCl (chlorine) → O=CCl + OC1CCC(Cl)CC1; broken C-C in O=CC1CCC(O)CC1 347, Cl-Cl in ClCl (chlorine) 242; formed C-Cl in O=CCl 347, C-Cl in OC1CCC(Cl)CC1 361; ΔH 589 - 708 = -119 kJ/mol

CC1CCCCC1C=O + O (water) → CC1CC(O)CCC1C=O + [H][H] (hydrogen); broken C-H in CC1CCCCC1C=O 415, O-H in O (water) 496; formed C-O in CC1CC(O)CCC1C=O 401, H-H in [H][H] (hydrogen) 435; ΔH 911 - 836 = 75 kJ/mol

OC1C=CCC1 + ClCl (chlorine) → OC1C=CC(Cl)C1 + Cl (hydrogen chloride); broken C-H in OC1C=CCC1 355, Cl-Cl in ClCl (chlorine) 242; formed C-Cl in OC1C=CC(Cl)C1 297, H-Cl in Cl (hydrogen chloride) 431; ΔH 597 - 728 = -131 kJ/mol

O=C(C=CCCl)CF + ClCl (chlorine) → Cl (hydrogen chloride) + O=C(C=CC(Cl)Cl)CF; broken H-C in O=C(C=CCCl)CF 335, Cl-Cl in ClCl (chlorine) 242; formed H-Cl in Cl (hydrogen chloride) 431, C-Cl in O=C(C=CC(Cl)Cl)CF 252; ΔH 577 - 683 = -106 kJ/mol

CN(C)CC(=O)O + S (hydrogen sulfide) → CN(C)CS + O=CO (formic acid); broken C-C in CN(C)CC(=O)O 352, S-H in S (hydrogen sulfide) 380; formed C-S in CN(C)CS 287, C-H in O=CO (formic acid) 412; ΔH 732 - 699 = 33 kJ/mol